Calculated conformers (isolated molecules, atoms numbered as in the SMILES, hydrogens last, from a machine-learned potential, ±0.004 eV)

COC/C=C/c1cccc(-c2ccccc2)c1

conformer: shape, relative energy (eV)
- 1: C1-O2-C3-C4 -70°; O2-C3-C4-C5 124°; C4-C5-C6-C7 168°; C9-C10-C11-C12 141°, 0.000
- 2: C1-O2-C3-C4 69°; O2-C3-C4-C5 -120°; C4-C5-C6-C7 -161°; C9-C10-C11-C12 -38°, 0.002
- 3: C1-O2-C3-C4 -179°; O2-C3-C4-C5 -2°; C4-C5-C6-C7 -15°; C9-C10-C11-C12 -142°, 0.011
- 4: C1-O2-C3-C4 -180°; O2-C3-C4-C5 -2°; C4-C5-C6-C7 161°; C9-C10-C11-C12 37°, 0.011
- 5: C1-O2-C3-C4 -179°; O2-C3-C4-C5 -126°; C4-C5-C6-C7 164°; C9-C10-C11-C12 141°, 0.019

COC/C=C\c1cccc(-c2ccccc2)c1

- 1: C1-O2-C3-C4 174°; O2-C3-C4-C5 97°; C4-C5-C6-C7 142°; C9-C10-C11-C12 35°, 0.000
- 2: C1-O2-C3-C4 179°; O2-C3-C4-C5 97°; C4-C5-C6-C7 -39°; C9-C10-C11-C12 37°, 0.021
- 3: C1-O2-C3-C4 178°; O2-C3-C4-C5 148°; C4-C5-C6-C7 -147°; C9-C10-C11-C12 40°, 0.021
- 4: C1-O2-C3-C4 -71°; O2-C3-C4-C5 138°; C4-C5-C6-C7 -141°; C9-C10-C11-C12 40°, 0.028
- 5: C1-O2-C3-C4 -71°; O2-C3-C4-C5 133°; C4-C5-C6-C7 43°; C9-C10-C11-C12 -141°, 0.034

CC(=O)N[C@@H]1N[C@@H]2CCC[C@H]2CO1

- 1: C1-C2-N4-C5 177°; C2-N4-C5-N6 -68°; N4 on C5 equatorial; C8 on C7 equatorial; C10 on C11 equatorial, 0.000
- 2: C1-C2-N4-C5 179°; C2-N4-C5-N6 -70°; N4 on C5 equatorial; C8 on C7 equatorial; C10 on C11 equatorial, 0.004
- 3: C1-C2-N4-C5 -170°; C2-N4-C5-N6 -145°; N4 on C5 equatorial; C8 on C7 equatorial; C10 on C11 equatorial, 0.012
- 4: C1-C2-N4-C5 170°; C2-N4-C5-N6 51°; N4 on C5 equatorial; C8 on C7 equatorial; C10 on C11 equatorial; hydrogen bond N6-H···O3 2.07 Å, 0.052
- 5: C1-C2-N4-C5 19°; C2-N4-C5-N6 -168°; N4 on C5 equatorial; C8 on C7 equatorial; C10 on C11 equatorial, 0.057

CC(=O)N[C@@H]1N[C@H]2CCC[C@@H]2CO1

- 1: C1-C2-N4-C5 -168°; C2-N4-C5-N6 -61°; N4 on C5 axial; C8 on C7 equatorial; C10 on C11 equatorial; hydrogen bond N6-H···O3 2.20 Å, 0.000
- 2: C1-C2-N4-C5 169°; C2-N4-C5-N6 -156°; N4 on C5 axial; C8 on C7 equatorial; C10 on C11 equatorial, 0.067
- 3: C1-C2-N4-C5 169°; C2-N4-C5-N6 -153°; N4 on C5 axial; C8 on C7 equatorial; C10 on C11 equatorial, 0.068
- 4: C1-C2-N4-C5 15°; C2-N4-C5-N6 -68°; N4 on C5 axial; C8 on C7 equatorial; C10 on C11 equatorial, 0.112
- 5: C1-C2-N4-C5 -175°; C2-N4-C5-N6 -153°, 0.174